# Conformers, computed (gas phase, atoms numbered as in the SMILES, hydrogens last, ±0.4 kJ/mol)

## CC(=O)Nc1cccc(/C=C\[N+](=O)[O-])c1

conformer	shape	ΔE (kJ/mol)
1	C1-C2-N4-C5 -179°; C2-N4-C5-C6 -7°; C8-C9-C10-C11 -160°; C10-C11-N12-O13 28°	0.0
2	C1-C2-N4-C5 -178°; C2-N4-C5-C6 4°; C8-C9-C10-C11 154°; C10-C11-N12-O13 145°	0.1
3	C1-C2-N4-C5 177°; C2-N4-C5-C6 6°; C8-C9-C10-C11 156°; C10-C11-N12-O13 -42°	0.2
4	C1-C2-N4-C5 178°; C2-N4-C5-C6 -174°; C8-C9-C10-C11 -34°; C10-C11-N12-O13 -33°	1.3
5	C1-C2-N4-C5 -178°; C2-N4-C5-C6 -4°; C8-C9-C10-C11 -34°; C10-C11-N12-O13 -37°	4.2

## CC(=O)Nc1cccc(/C=C/c2ccncc2)c1

conformer	shape	ΔE (kJ/mol)
1	C1-C2-N4-C5 180°; C2-N4-C5-C6 179°; C8-C9-C10-C11 -178°; C10-C11-C12-C13 2°	0.0
2	C1-C2-N4-C5 -177°; C2-N4-C5-C6 179°; C8-C9-C10-C11 -180°; C10-C11-C12-C13 2°	0.2
3	C1-C2-N4-C5 178°; C2-N4-C5-C6 -178°; C8-C9-C10-C11 -3°; C10-C11-C12-C13 179°	1.8
4	C1-C2-N4-C5 -178°; C2-N4-C5-C6 -180°; C8-C9-C10-C11 -11°; C10-C11-C12-C13 -10°	2.1

## CC(=O)Nc1cccc(/C=C\c2ccncc2)c1

conformer	shape	ΔE (kJ/mol)
1	C1-C2-N4-C5 -178°; C2-N4-C5-C6 2°; C8-C9-C10-C11 143°; C10-C11-C12-C13 -43°	0.0
2	C1-C2-N4-C5 176°; C2-N4-C5-C6 0°; C8-C9-C10-C11 -143°; C10-C11-C12-C13 42°	0.0
3	C1-C2-N4-C5 177°; C2-N4-C5-C6 -177°; C8-C9-C10-C11 -42°; C10-C11-C12-C13 143°	2.2
4	C1-C2-N4-C5 -177°; C2-N4-C5-C6 -2°; C8-C9-C10-C11 -42°; C10-C11-C12-C13 146°	3.4
5	C1-C2-N4-C5 -176°; C2-N4-C5-C6 -4°; C8-C9-C10-C11 42°; C10-C11-C12-C13 38°	3.4

## CC(=O)O/C=C/c1cccc(-c2cccs2)c1

conformer	shape	ΔE (kJ/mol)
1	C1-C2-O4-C5 180°; C2-O4-C5-C6 179°; C5-C6-C7-C8 165°; C10-C11-C12-C13 -151°	0.0
2	C1-C2-O4-C5 180°; C2-O4-C5-C6 -179°; C5-C6-C7-C8 14°; C10-C11-C12-C13 -29°	0.1
3	C1-C2-O4-C5 180°; C2-O4-C5-C6 -179°; C5-C6-C7-C8 13°; C10-C11-C12-C13 -153°	0.1
4	C1-C2-O4-C5 -180°; C2-O4-C5-C6 178°; C5-C6-C7-C8 -14°; C10-C11-C12-C13 -152°	0.3
5	C1-C2-O4-C5 -179°; C2-O4-C5-C6 -177°; C5-C6-C7-C8 -162°; C10-C11-C12-C13 28°	0.6

## CC(=O)O/C=C\c1cccc(-c2cccs2)c1

conformer	shape	ΔE (kJ/mol)
1	C1-C2-O4-C5 -180°; C2-O4-C5-C6 178°; C5-C6-C7-C8 -175°; C10-C11-C12-C13 -24°	0.0
2	C1-C2-O4-C5 180°; C2-O4-C5-C6 -180°; C5-C6-C7-C8 0°; C10-C11-C12-C13 -28°	2.4

## CC(=O)O/C=C/c1cccc(Br)c1

conformer	shape	ΔE (kJ/mol)
1	C1-C2-O4-C5 179°; C2-O4-C5-C6 -177°; C5-C6-C7-C8 10°	0.0
2	C1-C2-O4-C5 -180°; C2-O4-C5-C6 -177°; C5-C6-C7-C8 -164°	0.3
3	C1-C2-O4-C5 -179°; C2-O4-C5-C6 2°; C5-C6-C7-C8 156°	14.4
4	C1-C2-O4-C5 -180°; C2-O4-C5-C6 1°; C5-C6-C7-C8 -25°	15.0